Calculated enthalpies of homolysis of CSCC=CCC(=O)N=[N+]=[N-] (isolated molecules, 298.15 K, ±0.02 eV)

bond	radicals formed	enthalpy of homolysis (eV)
C-S	[CH3] + [N-]=[N+]=NC(=O)CC=CC[S]	3.273
C-S	C[S] + [CH2]C=CCC(=O)N=[N+]=[N-]	2.618
C-C	[CH2]SC + [CH]=CCC(=O)N=[N+]=[N-]	4.135
C-C	[CH]=CCSC + [CH2]C(=O)N=[N+]=[N-]	4.204
C-C	[CH2]C=CCSC + [N-]=[N+]=N[C]=O	3.267
C-N	CSCC=CC[C]=O + [N]=[N+]=[N-]	3.400
C-H	[CH2]SCC=CCC(=O)N=[N+]=[N-] + [H]	4.109
C-H	CS[CH]C=CCC(=O)N=[N+]=[N-] + [H]	3.610
C-H	CSC[C]=CCC(=O)N=[N+]=[N-] + [H]	4.768
C-H	CSCC=[C]CC(=O)N=[N+]=[N-] + [H]	4.776
C-H	CSCC=C[CH]C(=O)N=[N+]=[N-] + [H]	3.479